# Calculated bonds broken and formed (gas phase, 298.15 K, bond dissociation enthalpies in kJ/mol, ±3 kJ/mol)

O=[N+]([O-])c1ccc(N=CC=CCCl)cc1 + Cl -> ClCl + CC=CC=Nc1ccc([N+](=O)[O-])cc1; broken Cl-C in O=[N+]([O-])c1ccc(N=CC=CCCl)cc1 266.9, Cl-H in Cl 431.1; formed Cl-Cl in ClCl 242.0, C-H in CC=CC=Nc1ccc([N+](=O)[O-])cc1 342.9; ΔH 698.0 - 584.9 = 113.1 kJ/mol